Conformers, computed (gas phase, atoms numbered as in the SMILES, hydrogens last, machine-learned potential, ±0.4 kJ/mol):

O=C(Nc1ccc2ccccc2n1)c1cccnc1

| conformer | shape | energy above the lowest (kJ/mol) |
| --- | --- | --- |
| 1 | O1-C2-N3-C4 0°; C2-N3-C4-C5 10°; O1-C2-C14-C15 23° | 0.00 |
| 2 | O1-C2-N3-C4 -2°; C2-N3-C4-C5 -5°; O1-C2-C14-C15 154° | 2.46 |
| 3 | O1-C2-N3-C4 -161°; C2-N3-C4-C5 24°; O1-C2-C14-C15 36° | 21.33 |
| 4 | O1-C2-N3-C4 -162°; C2-N3-C4-C5 26°; O1-C2-C14-C15 -137° | 22.47 |
| 5 | O1-C2-N3-C4 -150°; C2-N3-C4-C5 -170°; O1-C2-C14-C15 32° | 22.93 |

CCN(C1CCCC1)[C@@H](OC)[C@@H]1C[C@@H](Cl)C[C@H]1CO

| conformer | shape | energy above the lowest (kJ/mol) |
| --- | --- | --- |
| 1 | C1-C2-N3-C4 -148°; C2-N3-C4-C5 59°; C2-N3-C9-O10 99°; N3-C9-O10-C11 -74°; N3-C9-C12-C13 178° | 0.00 |
| 2 | C1-C2-N3-C4 -75°; C2-N3-C4-C5 -27°; C2-N3-C9-O10 93°; N3-C9-O10-C11 -68°; N3-C9-C12-C13 -81° | 5.18 |
| 3 | C1-C2-N3-C4 173°; C2-N3-C4-C5 -166°; C2-N3-C9-O10 -31°; N3-C9-O10-C11 -77°; N3-C9-C12-C13 172° | 5.40 |
| 4 | C1-C2-N3-C4 100°; C2-N3-C4-C5 -165°; C2-N3-C9-O10 164°; N3-C9-O10-C11 -68°; N3-C9-C12-C13 -86° | 7.15 |
| 5 | C1-C2-N3-C4 76°; C2-N3-C4-C5 82°; C2-N3-C9-O10 -32°; N3-C9-O10-C11 -74°; N3-C9-C12-C13 179° | 7.27 |

CCN(C1CCCC1)[C@@H](OC)[C@@H]1C[C@H](Cl)C[C@@H]1CO

| conformer | shape | energy above the lowest (kJ/mol) |
| --- | --- | --- |
| 1 | C1-C2-N3-C4 47°; C2-N3-C4-C5 57°; C2-N3-C9-O10 -67°; N3-C9-O10-C11 -65°; N3-C9-C12-C13 -84°; hydrogen bond O19-H···O10 1.90 Å | 0.00 |
| 2 | C1-C2-N3-C4 106°; C2-N3-C4-C5 179°; C2-N3-C9-O10 -52°; N3-C9-O10-C11 -94°; N3-C9-C12-C13 178° | 0.49 |
| 3 | C1-C2-N3-C4 88°; C2-N3-C4-C5 -42°; C2-N3-C9-O10 84°; N3-C9-O10-C11 -137°; N3-C9-C12-C13 -177°; hydrogen bond O19-H···N3 1.86 Å | 4.91 |
| 4 | C1-C2-N3-C4 -97°; C2-N3-C4-C5 61°; C2-N3-C9-O10 -56°; N3-C9-O10-C11 -71°; N3-C9-C12-C13 -77° | 11.04 |
| 5 | C1-C2-N3-C4 -71°; C2-N3-C4-C5 -29°; C2-N3-C9-O10 -60°; N3-C9-O10-C11 -63°; N3-C9-C12-C13 -77° | 11.72 |

CCN(C1CCCC1)[C@@H](OC)[C@H]1C[C@@H](Cl)C[C@@H]1CO

| conformer | shape | energy above the lowest (kJ/mol) |
| --- | --- | --- |
| 1 | C1-C2-N3-C4 105°; C2-N3-C4-C5 -179°; C2-N3-C9-O10 -50°; N3-C9-O10-C11 -70°; N3-C9-C12-C13 57°; hydrogen bond O19-H···O10 1.85 Å | 0.00 |
| 2 | C1-C2-N3-C4 82°; C2-N3-C4-C5 94°; C2-N3-C9-O10 -44°; N3-C9-O10-C11 -64°; N3-C9-C12-C13 59° | 25.52 |
| 3 | C1-C2-N3-C4 168°; C2-N3-C4-C5 68°; C2-N3-C9-O10 -34°; N3-C9-O10-C11 -132°; N3-C9-C12-C13 57° | 30.48 |
| 4 | C1-C2-N3-C4 -59°; C2-N3-C4-C5 -64°; C2-N3-C9-O10 -76°; N3-C9-O10-C11 -65°; N3-C9-C12-C13 57° | 31.31 |
| 5 | C1-C2-N3-C4 65°; C2-N3-C4-C5 35°; C2-N3-C9-O10 170°; N3-C9-O10-C11 -66°; N3-C9-C12-C13 164° | 33.41 |

CC(=O)N[C@@H]1N[C@H]1C1CCC1

| conformer | shape | energy above the lowest (kJ/mol) |
| --- | --- | --- |
| 1 | C1-C2-N4-C5 -179°; C2-N4-C5-N6 168°; N6-C7-C8-C9 169° | 0.00 |
| 2 | C1-C2-N4-C5 178°; C2-N4-C5-N6 178°; N6-C7-C8-C9 -64° | 0.55 |
| 3 | C1-C2-N4-C5 -178°; C2-N4-C5-N6 171°; N6-C7-C8-C9 -65° | 0.70 |
| 4 | C1-C2-N4-C5 -178°; C2-N4-C5-N6 151°; N6-C7-C8-C9 172° | 2.12 |
| 5 | C1-C2-N4-C5 -173°; C2-N4-C5-N6 141°; N6-C7-C8-C9 169° | 2.79 |

C=CCN(C=O)CC(=O)OC

| conformer | shape | energy above the lowest (kJ/mol) |
| --- | --- | --- |
| 1 | C1-C2-C3-N4 120°; C2-C3-N4-C5 129°; C3-N4-C5-O6 170°; C3-N4-C7-C8 -78°; N4-C7-C8-O9 6° | 0.00 |
| 2 | C1-C2-C3-N4 11°; C2-C3-N4-C5 -115°; C3-N4-C5-O6 -173°; C3-N4-C7-C8 79°; N4-C7-C8-O9 -6° | 0.94 |
| 3 | C1-C2-C3-N4 121°; C2-C3-N4-C5 115°; C3-N4-C5-O6 -176°; C3-N4-C7-C8 95°; N4-C7-C8-O9 -5° | 2.67 |
| 4 | C1-C2-C3-N4 118°; C2-C3-N4-C5 113°; C3-N4-C5-O6 -2°; C3-N4-C7-C8 -72°; N4-C7-C8-O9 -6° | 4.40 |
| 5 | C1-C2-C3-N4 -118°; C2-C3-N4-C5 -118°; C3-N4-C5-O6 3°; C3-N4-C7-C8 72°; N4-C7-C8-O9 9° | 4.44 |